A distorted molecule, calculated positions (Å) and forces (eV/Å, ±0.009). Atoms in the order of the SMILES, hydrogens last

C/C(=C/C(F)(F)F)c1ccccc1:

Energy above the relaxed shape: 0.435 eV

atom x y z Fx Fy Fz
C1 0.267 2.540 -0.099 -0.107 -1.587 1.970
C2 0.075 1.133 -0.630 -0.341 -0.268 -0.996
C3 -0.128 0.945 -1.972 0.443 1.180 1.781
C4 -0.305 -0.353 -2.660 2.312 0.873 -0.341
F5 0.140 -0.213 -3.948 -0.309 -0.350 0.582
F6 0.424 -1.320 -2.088 -0.087 -0.174 -0.281
F7 -1.532 -0.743 -2.704 -1.917 -0.802 -0.274
C8 0.061 0.026 0.413 -1.239 1.582 -2.542
C9 1.143 -0.158 1.196 1.805 -1.265 2.311
C10 1.126 -1.203 2.172 0.244 1.527 -1.013
C11 -0.040 -1.952 2.270 2.395 -1.740 2.957
C12 -1.106 -1.768 1.478 -2.351 0.238 -1.548
C13 -1.074 -0.764 0.512 -0.218 -0.546 0.464
H14 -0.559 2.743 0.631 0.665 0.017 -0.618
H15 0.302 3.279 -0.848 0.004 0.803 -0.910
H16 1.207 2.543 0.492 -0.506 0.236 -0.331
H17 -0.114 1.839 -2.603 -0.121 -0.506 0.058
H18 2.036 0.464 1.108 -0.341 -0.169 -0.077
H19 2.010 -1.332 2.818 -0.733 -0.165 -0.354
H20 -0.034 -2.741 3.060 -0.250 0.641 -0.806
H21 -2.010 -2.390 1.573 0.608 0.343 0.012
H22 -1.922 -0.619 -0.139 0.043 0.133 -0.043